Bond lengths and angles (calculated, isolated molecules, atoms numbered as in the SMILES, hydrogens last):

N#CC/C=C/C(=O)CB(O)O

bond	length (Å)
N1#C2	1.156
C2-C3	1.461
C3-C4	1.500
C4=C5	1.333
C5-C6	1.487
C6=O7	1.222
C6-C8	1.503
C8-B9	1.587
B9-O10	1.353
B9-O11	1.361

angle	value (degrees)
N1-C2-C3	178.4
C2-C3-C4	113.3
C3-C4-C5	125.4
C4-C5-C6	120.4
C5-C6-O7	120.6
C5-C6-C8	117.2
O7-C6-C8	122.2
C6-C8-B9	116.0
C8-B9-O10	122.8
C8-B9-O11	117.0
O10-B9-O11	120.2

N#CC/C=C\C(=O)CB(O)O

bond	length (Å)
N1#C2	1.156
C2-C3	1.463
C3-C4	1.505
C4=C5	1.340
C5-C6	1.478
C6=O7	1.227
C6-C8	1.502
C8-B9	1.589
B9-O10	1.353
B9-O11	1.360

angle	value (degrees)
N1-C2-C3	179.0
C2-C3-C4	111.5
C3-C4-C5	125.7
C4-C5-C6	124.3
C5-C6-O7	120.9
C5-C6-C8	117.9
O7-C6-C8	121.1
C6-C8-B9	114.4
C8-B9-O10	122.3
C8-B9-O11	117.3
O10-B9-O11	120.4